Deprotonation enthalpy by substituent, calculated (isolated molecules, 298.15 K, ±2 kJ/mol):

{"substituent": "cyclobutyl", "molecule": "N#CCC(=O)CC(=O)C1CCC1", "product": "N#CCC(=O)[CH-]C(=O)C1CCC1", "deprotonation_enthalpy_kj_per_mol": 1378}
{"substituent": "silyl", "molecule": "N#CCC(=O)CC(=O)[SiH3]", "product": "N#CCC(=O)[CH-]C(=O)[SiH3]", "deprotonation_enthalpy_kj_per_mol": 1341}
{"substituent": "H", "molecule": "N#CCC(=O)CC=O", "product": "N#CCC(=O)[CH-]C=O", "deprotonation_enthalpy_kj_per_mol": 1359}
{"substituent": "methylsulfonyl", "molecule": "CS(=O)(=O)C(=O)CC(=O)CC#N", "product": "CS(=O)(=O)C(=O)[CH-]C(=O)CC#N", "deprotonation_enthalpy_kj_per_mol": 1294}
{"substituent": "acetoxy", "molecule": "CC(=O)OC(=O)CC(=O)CC#N", "product": "CC(=O)OC(=O)[CH-]C(=O)CC#N", "deprotonation_enthalpy_kj_per_mol": 1334}
{"substituent": "hydroxy", "molecule": "N#CCC(=O)CC(=O)O", "product": "N#CCC(=O)[CH-]C(=O)O", "deprotonation_enthalpy_kj_per_mol": 1341}